Enthalpies of homolysis of CNC1(C(CCc2nnco2)C(=O)O)CCCC1B(O)O, computed (gas phase, 298.15 K, some bonds left out, ±0.7 kcal/mol)

bond: radicals formed, enthalpy of homolysis (kcal/mol)
C-C: CN[C]1CCCC1B(O)O + O=C(O)[CH]CCc1nnco1, 76.6
C-N: C[NH] + O=C(O)C(CCc1nnco1)[C]1CCCC1B(O)O, 79.1
C-N: [CH3] + [NH]C1(C(CCc2nnco2)C(=O)O)CCCC1B(O)O, 80.0
C-C: [CH2]C(C(=O)O)C1(NC)CCCC1B(O)O + [CH2]c1nnco1, 85.0
C-C: CNC1([CH]C(=O)O)CCCC1B(O)O + [CH2]Cc1nnco1, 87.2
C-H: CNC1(C(C[CH]c2nnco2)C(=O)O)CCCC1B(O)O + [H], 89.1
C-C: CNC1([CH]CCc2nnco2)CCCC1B(O)O + O=[C]O, 90.4
C-H: CNC1(C(CCc2nnco2)C(=O)O)CCC[C]1B(O)O + [H], 90.6
C-H: CNC1([C](CCc2nnco2)C(=O)O)CCCC1B(O)O + [H], 93.0
C-H: [CH2]NC1(C(CCc2nnco2)C(=O)O)CCCC1B(O)O + [H], 94.2
C-H: CNC1(C(CCc2nnco2)C(=O)O)CC[CH]C1B(O)O + [H], 96.8
C-H: CNC1(C(CCc2nnco2)C(=O)O)C[CH]CC1B(O)O + [H], 96.8
C-H: CNC1(C([CH]Cc2nnco2)C(=O)O)CCCC1B(O)O + [H], 98.4
C-H: CNC1(C(CCc2nnco2)C(=O)O)[CH]CCC1B(O)O + [H], 98.9
C-B: CNC1(C(CCc2nnco2)C(=O)O)[CH]CCC1 + O[B]O, 101.1
O-H: CNC1(C(CCc2nnco2)C([O])=O)CCCC1B(O)O + [H], 107.3
C-O: CNC1(C([C]=O)CCc2nnco2)CCCC1B(O)O + [OH], 112.7
O-H: CNC1(C(CCc2nnco2)C(=O)O)CCCC1B([O])O + [H], 115.3
C-C: [CH2]CC(C(=O)O)C1(NC)CCCC1B(O)O + [c]1nnco1, 121.2
C-H: CNC1(C(CCc2nn[c]o2)C(=O)O)CCCC1B(O)O + [H], 121.5
B-O: CNC1(C(CCc2nnco2)C(=O)O)CCCC1[B]O + [OH], 148.9